## Acidities (calculated, gas phase, 298.15 K, ±0.5 kcal/mol)

### COC(=O)N1CCOC(C=O)C1

ion formed: atom | deprotonation enthalpy (kcal/mol)
COC(=O)N1CCO[C-](C=O)C1: C | 356.8

### NC=S

[NH-]C=S: N | 344.6

### O=C(O)CC(=O)Nc1cccc(C(F)(F)F)c1

O=C([O-])CC(=O)Nc1cccc(C(F)(F)F)c1: O | 321.1
O=C(O)CC(=O)[N-]c1cccc(C(F)(F)F)c1: N | 324.4
O=C(O)[CH-]C(=O)Nc1cccc(C(F)(F)F)c1: C | 329.1